Computed heats of reaction (isolated molecules, 298.15 K, from a machine-learned potential, ±0.8 kcal/mol)

reaction	type	ΔH (kcal/mol)	Gibbs energy of reaction (kcal/mol)
O=C(O)C1CC(S)CCC1=O + chlorine, ClCl = O=C(O)C1CC(S)(Cl)CCC1=O + hydrogen chloride, Cl	chlorination of a saturated carbon	-29.5	-29.2
O=C(O)C1CCC(=O)C(CO)C1 + methylamine, CN = CN=C1CCC(C(=O)O)CC1CO + water, O	imine formation with methylamine	-1.1	0.0
O=C(O)C1CCC(=O)C(c2ccccc2)C1 + methanol, CO = COC1(O)CCC(C(=O)O)CC1c1ccccc1	addition of methanol to the carbonyl group	-12.2	1.2